Effects of one substituent (calculated, isolated molecules, 298.15 K, ±0.02 eV):

Bond dissociation enthalpy

| substituent | molecule | product | bond dissociation enthalpy (eV) |
| --- | --- | --- | --- |
| isopropyl | CC(C)c1cnc(C(N)=O)cn1 | CC(C)c1[c]nc(C(N)=O)cn1 + [H] | 4.673 |
| benzyl | NC(=O)c1cnc(Cc2ccccc2)cn1 | NC(=O)c1cnc(Cc2ccccc2)[c]n1 + [H] | 4.673 |
| fluoro | NC(=O)c1cnc(F)cn1 | NC(=O)c1cnc(F)[c]n1 + [H] | 4.736 |
| chloro | NC(=O)c1cnc(Cl)cn1 | NC(=O)c1cnc(Cl)[c]n1 + [H] | 4.746 |
| carbamoyl | NC(=O)c1cnc(C(N)=O)cn1 | NC(=O)c1[c]nc(C(N)=O)cn1 + [H] | 4.800 |

Deprotonation enthalpy

| substituent | molecule | product | deprotonation enthalpy (eV) |
| --- | --- | --- | --- |
| mercapto | O=S(=O)(NCS)c1cccc(S)c1 | O=S(=O)([N-]CS)c1cccc(S)c1 | 14.450 |
| aminomethyl | NCc1cccc(S(=O)(=O)NCS)c1 | NCc1cccc(S(=O)(=O)[N-]CS)c1 | 14.520 |
| tert-butyl | CC(C)(C)c1cccc(S(=O)(=O)NCS)c1 | CC(C)(C)c1cccc(S(=O)(=O)[N-]CS)c1 | 14.590 |
| dimethylamino | CN(C)c1cccc(S(=O)(=O)NCS)c1 | CN(C)c1cccc(S(=O)(=O)[N-]CS)c1 | 14.643 |
| methoxy | COc1cccc(S(=O)(=O)NCS)c1 | COc1cccc(S(=O)(=O)[N-]CS)c1 | 14.646 |

Hydrogenation of the C=C bond with [H][H]

| substituent | molecule | product | reaction enthalpy (eV) |
| --- | --- | --- | --- |
| methylsulfonyl | C=CS(C)(=O)=O | CCS(C)(=O)=O | -1.472 |
| acetoxy | vinyl acetate, C=COC(C)=O | CCOC(C)=O | -1.331 |
| allyl | C=CCC=C | C=CCCC | -1.317 |
| trimethylsilyl | C=C[Si](C)(C)C | CC[Si](C)(C)C | -1.303 |
| cyclobutyl | vinylcyclobutane, C=CC1CCC1 | CCC1CCC1 | -1.300 |